Enthalpies of homolysis (calculated, isolated molecules, 298.15 K, some bonds left out, from a machine-learned potential, ±0.02 eV):

C#Cc1ncc2c(OC)cc(CC)nc2n1

bond  radicals formed                                        enthalpy of homolysis (eV)
C-H   [C]#Cc1ncc2c(OC)cc(CC)nc2n1 + [H] (hydrogen atom)      5.800
C-C   [C]#C + CCc1cc(OC)c2cn[c]nc2n1                         5.748
C-H   C#Cc1ncc2c(OC)[c]c(CC)nc2n1 + [H] (hydrogen atom)      4.918
C-H   C#Cc1n[c]c2c(OC)cc(CC)nc2n1 + [H] (hydrogen atom)      4.614
C-O   C#Cc1ncc2[c]cc(CC)nc2n1 + C[O] (methoxy radical)       4.526
C-H   C#Cc1ncc2c(OC)cc(C[CH2])nc2n1 + [H] (hydrogen atom)    4.414
C-H   C#Cc1ncc2c(O[CH2])cc(CC)nc2n1 + [H] (hydrogen atom)    4.304
C-C   C#Cc1ncc2c(OC)c[c]nc2n1 + [CH2]C (ethyl radical)       4.263
C-H   C#Cc1ncc2c(OC)cc([CH]C)nc2n1 + [H] (hydrogen atom)     3.787
C-C   C#Cc1ncc2c(OC)cc([CH2])nc2n1 + [CH3] (methyl radical)  3.460
C-O   C#Cc1ncc2c([O])cc(CC)nc2n1 + [CH3] (methyl radical)    3.008

C[Si](C)(C)c1cnno1

bond  radicals formed                               enthalpy of homolysis (eV)
C-H   C[Si](C)(C)c1[c]nno1 + [H] (hydrogen atom)    5.259
C-H   [CH2][Si](C)(C)c1cnno1 + [H] (hydrogen atom)  4.402
C-Si  [CH3] (methyl radical) + C[Si](C)c1cnno1      4.017